# Electron affinities of radicals (computed, isolated molecules, 298.15 K, machine-learned potential, ±2 kJ/mol)

| radical | anion | electron affinity (kJ/mol) |
| --- | --- | --- |
| COC(=O)[CH]C(C)(C)C(F)(F)F | COC(=O)[CH-]C(C)(C)C(F)(F)F | 199.2 |
| [CH2]C(=O)Nc1ccc(C(C)=O)[nH]1 | [CH2-]C(=O)Nc1ccc(C(C)=O)[nH]1 | 236.7 |
| CC(=O)[N]c1ccc(C(C)=O)[nH]1 | CC(=O)[N-]c1ccc(C(C)=O)[nH]1 | 267.0 |
| [CH2]C(=O)c1ccc(NC(C)=O)[nH]1 | [CH2-]C(=O)c1ccc(NC(C)=O)[nH]1 | 211.2 |
| CC(=O)NC1=CC=C(C(C)=O)[N]1 | CC(=O)Nc1ccc(C(C)=O)[n-]1 | 264.3 |
| [CH2]S(=O)(=O)c1ccncc1N | [CH2-]S(=O)(=O)c1ccncc1N | 258.6 |
| CS(=O)(=O)c1ccncc1[NH] | CS(=O)(=O)c1ccncc1[NH-] | 265.5 |